## Computed proton affinities (isolated molecules, 298.15 K, machine-learned potential, ±0.5 kcal/mol)

### CC(=O)NCOC(=O)C(N)Cl

| ion formed | atom | proton affinity (kcal/mol) |
| --- | --- | --- |
| CC(=O)NCOC(=O)C([NH3+])Cl | N | 214.2 |
| CC(=[OH+])NCOC(=O)C(N)Cl | O | 213.5 |
| CC(=O)NCOC(=[OH+])C(N)Cl | O | 202.5 |

### CC(=O)NCOC(=O)C(N)N(C)C

| ion formed | atom | proton affinity (kcal/mol) |
| --- | --- | --- |
| CC(=O)NCOC(=O)C(N)[NH+](C)C | N | 233.9 |
| CC(=O)NCOC(=O)C([NH3+])N(C)C | N | 226.4 |
| CC(=[OH+])NCOC(=O)C(N)N(C)C | O | 209.0 |